**Calculated conformers (gas phase, atoms numbered as in the SMILES, hydrogens last, from a machine-learned potential, ±0.1 kcal/mol)**

**C=C[C@@H]1[C@H](CCc2cccc(C)c2)CS[C@H]1C(C)C**

conformer: shape | ΔE (kcal/mol)
1: C1-C2-C3-C4 -119°; C3-C4-C5-C6 59°; C4-C5-C6-C7 52°; C5-C6-C7-C8 63°; S15-C16-C17-C18 -179° | 0.00
2: C1-C2-C3-C4 102°; C3-C4-C5-C6 59°; C4-C5-C6-C7 55°; C5-C6-C7-C8 66°; S15-C16-C17-C18 -55° | 0.74
3: C1-C2-C3-C4 -116°; C3-C4-C5-C6 173°; C4-C5-C6-C7 -60°; C5-C6-C7-C8 108°; S15-C16-C17-C18 -60° | 1.25
4: C1-C2-C3-C4 97°; C3-C4-C5-C6 58°; C4-C5-C6-C7 53°; C5-C6-C7-C8 -121°; S15-C16-C17-C18 -167° | 1.42
5: C1-C2-C3-C4 -121°; C3-C4-C5-C6 63°; C4-C5-C6-C7 178°; C5-C6-C7-C8 87°; S15-C16-C17-C18 66° | 1.64

**C=C[C@@H]1[C@@H](CN)CC[C@@H]2c3nncnc3[C@@H]12**

1: C1-C2-C3-C4 -125°; C3-C4-C5-N6 59°; C4-C5-N6-H24 -83°; C2 on C3 equatorial; C5 on C4 equatorial; C10 on C9 equatorial; C15 on C16 equatorial | 0.00
2: C1-C2-C3-C4 124°; C3-C4-C5-N6 57°; C4-C5-N6-H24 162°; C2 on C3 equatorial; C5 on C4 equatorial; C10 on C9 equatorial; C15 on C16 equatorial | 0.37
3: C1-C2-C3-C4 -126°; C3-C4-C5-N6 -169°; C4-C5-N6-H24 -171°; C2 on C3 equatorial; C5 on C4 equatorial; C10 on C9 equatorial; C15 on C16 equatorial | 0.62
4: C1-C2-C3-C4 120°; C3-C4-C5-N6 -170°; C4-C5-N6-H24 71°; C2 on C3 equatorial; C5 on C4 equatorial; C10 on C9 equatorial; C15 on C16 equatorial | 1.00
5: C1-C2-C3-C4 125°; C3-C4-C5-N6 -73°; C4-C5-N6-H24 -177°; C2 on C3 equatorial; C5 on C4 equatorial; C10 on C9 equatorial; C15 on C16 equatorial | 2.21

**C=C[C@@H]1[C@@H](CN)CC[C@@H]2c3nncnc3[C@H]12**

1: C1-C2-C3-C4 -114°; C3-C4-C5-N6 64°; C4-C5-N6-H24 76° | 0.00
2: C1-C2-C3-C4 -116°; C3-C4-C5-N6 -169°; C4-C5-N6-H24 68° | 0.40
3: C1-C2-C3-C4 107°; C3-C4-C5-N6 61°; C4-C5-N6-H24 164° | 1.14
4: C1-C2-C3-C4 -121°; C3-C4-C5-N6 -174°; C4-C5-N6-H24 -172° | 1.69
5: C1-C2-C3-C4 -119°; C3-C4-C5-N6 -176°; C4-C5-N6-H24 163° | 1.92

**C=C[C@@H]1[C@@H](CN)CC[C@H]2c3nncnc3[C@@H]12**

1: C1-C2-C3-C4 -127°; C3-C4-C5-N6 59°; C4-C5-N6-H24 162° | 0.00
2: C1-C2-C3-C4 -128°; C3-C4-C5-N6 -172°; C4-C5-N6-H24 -68° | 1.25
3: C1-C2-C3-C4 128°; C3-C4-C5-N6 59°; C4-C5-N6-H24 165° | 1.41
4: C1-C2-C3-C4 -125°; C3-C4-C5-N6 -75°; C4-C5-N6-H24 79° | 1.54
5: C1-C2-C3-C4 -128°; C3-C4-C5-N6 -174°; C4-C5-N6-H24 -58° | 1.63

**C=C[C@@H]1[C@H](CN)CC[C@@H]2c3nncnc3[C@@H]12**

1: C1-C2-C3-C4 -125°; C3-C4-C5-N6 60°; C4-C5-N6-H24 165° | 0.00
2: C1-C2-C3-C4 -126°; C3-C4-C5-N6 59°; C4-C5-N6-H24 55° | 0.46
3: C1-C2-C3-C4 -123°; C3-C4-C5-N6 167°; C4-C5-N6-H24 -71° | 0.57
4: C1-C2-C3-C4 129°; C3-C4-C5-N6 -62°; C4-C5-N6-H24 -53°; C2 on C3 equatorial; C5 on C4 axial; C10 on C9 equatorial; C15 on C16 equatorial | 0.92
5: C1-C2-C3-C4 -122°; C3-C4-C5-N6 166°; C4-C5-N6-H24 62° | 1.41

**C=C[C@@H]1[C@@H](CN)OCO[C@@]1(C(=O)O)C(=O)c1nnon1**

1: C1-C2-C3-C4 -125°; C3-C4-C5-N6 57°; C4-C5-N6-H28 -177°; O9-C10-C11-O12 -43°; C10-C11-O13-H32 178°; C2 on C3 equatorial; C5 on C4 equatorial; C11 on C10 axial; C14 on C10 equatorial | 0.00
2: C1-C2-C3-C4 -119°; C3-C4-C5-N6 179°; C4-C5-N6-H28 -53°; O9-C10-C11-O12 -107°; C10-C11-O13-H32 -178°; C2 on C3 equatorial; C5 on C4 equatorial; C11 on C10 axial; C14 on C10 equatorial | 2.14
3: C1-C2-C3-C4 21°; C3-C4-C5-N6 -56°; C4-C5-N6-H28 91°; O9-C10-C11-O12 166°; C10-C11-O13-H32 3°; C2 on C3 axial; C5 on C4 axial; C11 on C10 equatorial; C14 on C10 axial; hydrogen bond O13-H···O9 1.93 Å | 3.07
4: C1-C2-C3-C4 21°; C3-C4-C5-N6 -55°; C4-C5-N6-H28 -151°; O9-C10-C11-O12 164°; C10-C11-O13-H32 4°; C2 on C3 axial; C5 on C4 axial; C11 on C10 equatorial; C14 on C10 axial; hydrogen bond O13-H···O9 1.95 Å | 3.37
5: C1-C2-C3-C4 27°; C3-C4-C5-N6 -61°; C4-C5-N6-H28 164°; O9-C10-C11-O12 172°; C10-C11-O13-H32 3°; hydrogen bond O13-H···O9 1.90 Å | 4.28